## Computed enthalpies of homolysis (isolated molecules, 298.15 K, from a machine-learned potential, ±0.02 eV)

### CSCC(C)Cl

bond	radicals formed	enthalpy of homolysis (eV)
C-H	[CH2]C(Cl)CSC + [H]	4.417
C-H	CSC[C](C)Cl + [H]	4.121
C-H	[CH2]SCC(C)Cl + [H]	4.057
C-H	CS[CH]C(C)Cl + [H]	3.991
C-C	CSC[CH]Cl + [CH3]	3.816
C-Cl	C[CH]CSC + [Cl]	3.636
C-C	[CH2]SC + C[CH]Cl	3.483
C-S	[CH3] + CC(Cl)C[S]	3.182
C-S	C[S] + [CH2]C(C)Cl	3.150

### C[Si](C)(C)C(Cl)Cc1ccc(C(F)(F)F)cc1

bond	radicals formed	enthalpy of homolysis (eV)
C-F	C[Si](C)(C)C(Cl)Cc1ccc([C](F)F)cc1 + [F]	5.169
C-H	C[Si](C)(C)C(Cl)Cc1c[c]c(C(F)(F)F)cc1 + [H]	4.946
C-H	C[Si](C)(C)C(Cl)Cc1[c]cc(C(F)(F)F)cc1 + [H]	4.896
C-C	C[Si](C)(C)C(Cl)Cc1cc[c]cc1 + F[C](F)F	4.803
C-C	[CH2]C(Cl)[Si](C)(C)C + FC(F)(F)c1cc[c]cc1	4.408
C-H	[CH2][Si](C)(C)C(Cl)Cc1ccc(C(F)(F)F)cc1 + [H]	4.375
C-Si	[CH3] + C[Si](C)C(Cl)Cc1ccc(C(F)(F)F)cc1	4.003
C-H	C[Si](C)(C)[C](Cl)Cc1ccc(C(F)(F)F)cc1 + [H]	3.995
C-Si	C[Si](C)C + FC(F)(F)c1ccc(C[CH]Cl)cc1	3.815
C-H	C[Si](C)(C)C(Cl)[CH]c1ccc(C(F)(F)F)cc1 + [H]	3.741
C-Cl	C[Si](C)(C)[CH]Cc1ccc(C(F)(F)F)cc1 + [Cl]	3.554
C-C	C[Si](C)(C)[CH]Cl + [CH2]c1ccc(C(F)(F)F)cc1	3.117

### C[Si](C)(C)C(Cl)Cc1ccc(Cl)cc1

bond	radicals formed	enthalpy of homolysis (eV)
C-H	C[Si](C)(C)C(Cl)Cc1c[c]c(Cl)cc1 + [H]	4.962
C-H	C[Si](C)(C)C(Cl)Cc1[c]cc(Cl)cc1 + [H]	4.885
C-C	[CH2]C(Cl)[Si](C)(C)C + Clc1cc[c]cc1	4.418
C-H	[CH2][Si](C)(C)C(Cl)Cc1ccc(Cl)cc1 + [H]	4.373
C-Cl	C[Si](C)(C)C(Cl)Cc1cc[c]cc1 + [Cl]	4.210
C-Si	[CH3] + C[Si](C)C(Cl)Cc1ccc(Cl)cc1	4.004
C-H	C[Si](C)(C)[C](Cl)Cc1ccc(Cl)cc1 + [H]	3.998
C-Si	C[Si](C)C + Cl[CH]Cc1ccc(Cl)cc1	3.818
C-H	C[Si](C)(C)C(Cl)[CH]c1ccc(Cl)cc1 + [H]	3.739
C-Cl	C[Si](C)(C)[CH]Cc1ccc(Cl)cc1 + [Cl]	3.567
C-C	C[Si](C)(C)[CH]Cl + [CH2]c1ccc(Cl)cc1	3.110

### C[Si](C)(C)C(Cl)Cc1ccc([N+](=O)[O-])cc1

bond	radicals formed	enthalpy of homolysis (eV)
C-H	C[Si](C)(C)C(Cl)Cc1c[c]c([N+](=O)[O-])cc1 + [H]	5.006
C-H	C[Si](C)(C)C(Cl)Cc1[c]cc([N+](=O)[O-])cc1 + [H]	4.911
C-C	[CH2]C(Cl)[Si](C)(C)C + O=[N+]([O-])c1cc[c]cc1	4.431
C-H	[CH2][Si](C)(C)C(Cl)Cc1ccc([N+](=O)[O-])cc1 + [H]	4.409
C-Si	[CH3] + C[Si](C)C(Cl)Cc1ccc([N+](=O)[O-])cc1	4.018
C-H	C[Si](C)(C)[C](Cl)Cc1ccc([N+](=O)[O-])cc1 + [H]	4.004
C-Si	C[Si](C)C + O=[N+]([O-])c1ccc(C[CH]Cl)cc1	3.824
C-H	C[Si](C)(C)C(Cl)[CH]c1ccc([N+](=O)[O-])cc1 + [H]	3.715
C-Cl	C[Si](C)(C)[CH]Cc1ccc([N+](=O)[O-])cc1 + [Cl]	3.555
C-N	C[Si](C)(C)C(Cl)Cc1cc[c]cc1 + O=[N+][O-]	3.212
C-C	C[Si](C)(C)[CH]Cl + [CH2]c1ccc([N+](=O)[O-])cc1	3.097

### C[Si](C)(C)CC(Cl)C1CCC1

bond	radicals formed	enthalpy of homolysis (eV)
C-H	[CH2][Si](C)(C)CC(Cl)C1CCC1 + [H]	4.389
C-H	C[Si](C)(C)CC(Cl)C1[CH]CC1 + [H]	4.349
C-H	C[Si](C)(C)CC(Cl)C1C[CH]C1 + [H]	4.341
C-H	C[Si](C)(C)[CH]C(Cl)C1CCC1 + [H]	4.222
C-H	C[Si](C)(C)CC(Cl)[C]1CCC1 + [H]	4.184
C-H	C[Si](C)(C)C[C](Cl)C1CCC1 + [H]	4.070
C-Si	[CH3] + C[Si](C)CC(Cl)C1CCC1	4.047
C-Si	C[Si](C)C + [CH2]C(Cl)C1CCC1	3.925
C-C	C[Si](C)(C)C[CH]Cl + [CH]1CCC1	3.824
C-C	[CH2][Si](C)(C)C + Cl[CH]C1CCC1	3.703
C-Cl	C[Si](C)(C)C[CH]C1CCC1 + [Cl]	3.626

### Cc1ccc(C(C)Cl)cc1

bond	radicals formed	enthalpy of homolysis (eV)
C-H	Cc1c[c]c(C(C)Cl)cc1 + [H]	4.880
C-H	Cc1[c]cc(C(C)Cl)cc1 + [H]	4.877
C-C	[CH3] + CC(Cl)c1cc[c]cc1	4.488
C-H	[CH2]C(Cl)c1ccc(C)cc1 + [H]	4.405
C-C	Cc1cc[c]cc1 + C[CH]Cl	4.339
C-H	[CH2]c1ccc(C(C)Cl)cc1 + [H]	3.875
C-H	C[C](Cl)c1ccc(C)cc1 + [H]	3.733
C-C	Cc1ccc([CH]Cl)cc1 + [CH3]	3.341
C-Cl	C[CH]c1ccc(C)cc1 + [Cl]	3.138

### Cc1ccc(C(Cl)CC(F)F)cc1

bond	radicals formed	enthalpy of homolysis (eV)
C-F	Cc1ccc(C(Cl)C[CH]F)cc1 + [F]	5.248
C-H	Cc1[c]cc(C(Cl)CC(F)F)cc1 + [H]	4.887
C-H	Cc1c[c]c(C(Cl)CC(F)F)cc1 + [H]	4.884
C-C	[CH3] + FC(F)CC(Cl)c1cc[c]cc1	4.500
C-H	Cc1ccc(C(Cl)C[C](F)F)cc1 + [H]	4.434
C-H	Cc1ccc(C(Cl)[CH]C(F)F)cc1 + [H]	4.411
C-C	Cc1cc[c]cc1 + FC(F)C[CH]Cl	4.379
C-C	[CH2]C(Cl)c1ccc(C)cc1 + F[CH]F	4.141
C-H	[CH2]c1ccc(C(Cl)CC(F)F)cc1 + [H]	3.882
C-H	Cc1ccc([C](Cl)CC(F)F)cc1 + [H]	3.790
C-C	Cc1ccc([CH]Cl)cc1 + [CH2]C(F)F	3.416
C-Cl	Cc1ccc([CH]CC(F)F)cc1 + [Cl]	3.142

### Cc1ccc(CC(Cl)C2CCC2)cc1

bond	radicals formed	enthalpy of homolysis (eV)
C-H	Cc1c[c]c(CC(Cl)C2CCC2)cc1 + [H]	4.882
C-H	Cc1[c]cc(CC(Cl)C2CCC2)cc1 + [H]	4.878
C-C	[CH3] + ClC(Cc1cc[c]cc1)C1CCC1	4.486
C-C	Cc1cc[c]cc1 + [CH2]C(Cl)C1CCC1	4.469
C-H	Cc1ccc(CC(Cl)C2[CH]CC2)cc1 + [H]	4.352
C-H	Cc1ccc(CC(Cl)C2C[CH]C2)cc1 + [H]	4.341
C-H	Cc1ccc(CC(Cl)[C]2CCC2)cc1 + [H]	4.205
C-H	Cc1ccc(C[C](Cl)C2CCC2)cc1 + [H]	4.141
C-C	Cc1ccc(C[CH]Cl)cc1 + [CH]1CCC1	3.924
C-H	[CH2]c1ccc(CC(Cl)C2CCC2)cc1 + [H]	3.876
C-H	Cc1ccc([CH]C(Cl)C2CCC2)cc1 + [H]	3.813
C-Cl	Cc1ccc(C[CH]C2CCC2)cc1 + [Cl]	3.711
C-C	[CH2]c1ccc(C)cc1 + Cl[CH]C1CCC1	3.277